A relaxed molecule: computed positions (nm); atoms in the order of the SMILES, hydrogens last

**COc1ccc(P(C)C)[nH]1**

atom	x (nm)	y (nm)	z (nm)
C1	0.2162	-0.1875	-0.2942
O2	0.2330	-0.0912	-0.1915
C3	0.1204	-0.0672	-0.1216
C4	-0.0078	-0.1170	-0.1296
C5	-0.0818	-0.0512	-0.0272
C6	0.0021	0.0354	0.0393
P7	-0.0196	0.1494	0.1773
C8	-0.1008	0.0391	0.2998
C9	-0.1673	0.2432	0.1212
N10	0.1265	0.0234	-0.0211
H11	0.1849	-0.2832	-0.2522
H12	0.1421	-0.1537	-0.3666
H13	0.3129	-0.1982	-0.3423
H14	-0.0440	-0.1905	-0.1992
H15	-0.1860	-0.0665	-0.0048
H16	-0.0293	-0.0354	0.3342
H17	-0.1874	-0.0116	0.2573
H18	-0.1328	0.0984	0.3856
H19	-0.2486	0.1769	0.0915
H20	-0.1400	0.3060	0.0366
H21	-0.2015	0.3075	0.2022
H22	0.2090	0.0741	0.0054